Conformers, computed (gas phase, atoms numbered as in the SMILES, hydrogens last, ±0.1 kcal/mol)

**O[C@H](c1ccccc1)[C@@H]1NC[C@H]2CCCS[C@H]2CS1**

| conformer | shape | ΔE (kcal/mol) |
| --- | --- | --- |
| 1 | H20-O1-C2-C3 152°; O1-C2-C3-C4 -39°; O1-C2-C9-N10 -51°; C11 on C12 axial; C18 on C17 equatorial; hydrogen bond O1-H···N10 2.12 Å | 0.00 |
| 2 | H20-O1-C2-C3 68°; O1-C2-C3-C4 22°; O1-C2-C9-N10 -158°; C11 on C12 axial; C18 on C17 equatorial | 3.61 |
| 3 | H20-O1-C2-C3 -165°; O1-C2-C3-C4 141°; O1-C2-C9-N10 -35°; C11 on C12 axial; C18 on C17 equatorial | 3.66 |
| 4 | H20-O1-C2-C3 -172°; O1-C2-C3-C4 166°; O1-C2-C9-N10 63° | 4.50 |
| 5 | H20-O1-C2-C3 -53°; O1-C2-C3-C4 -33°; O1-C2-C9-N10 -170° | 4.92 |

**O[C@H](c1ccccc1)[C@H]1SCC[C@@H]2CCCS[C@H]21**

| conformer | shape | ΔE (kcal/mol) |
| --- | --- | --- |
| 1 | H19-O1-C2-C3 79°; O1-C2-C3-C4 139°; O1-C2-C9-S10 57° | 0.00 |
| 2 | H19-O1-C2-C3 -47°; O1-C2-C3-C4 139°; O1-C2-C9-S10 79° | 0.33 |
| 3 | H19-O1-C2-C3 -67°; O1-C2-C3-C4 137°; O1-C2-C9-S10 173° | 1.30 |
| 4 | H19-O1-C2-C3 175°; O1-C2-C3-C4 166°; O1-C2-C9-S10 -63° | 2.39 |
| 5 | H19-O1-C2-C3 -164°; O1-C2-C3-C4 -40°; O1-C2-C9-S10 -175° | 2.77 |

**O[C@H](c1ccccc1)[C@@H]1SCC[C@H]2CCCS[C@H]21**

| conformer | shape | ΔE (kcal/mol) |
| --- | --- | --- |
| 1 | H19-O1-C2-C3 -55°; O1-C2-C3-C4 -29°; O1-C2-C9-S10 -166°; C2 on C9 axial; C14 on C13 equatorial; S17 on C18 axial; C12 on C13 axial; C9 on C18 equatorial | 0.00 |
| 2 | H19-O1-C2-C3 79°; O1-C2-C3-C4 -32°; O1-C2-C9-S10 -153° | 0.77 |
| 3 | H19-O1-C2-C3 166°; O1-C2-C3-C4 134°; O1-C2-C9-S10 -55° | 1.19 |
| 4 | H19-O1-C2-C3 -57°; O1-C2-C3-C4 -31°; O1-C2-C9-S10 59° | 1.40 |
| 5 | H19-O1-C2-C3 174°; O1-C2-C3-C4 -26°; O1-C2-C9-S10 -166° | 2.66 |

**O[C@H](c1ccccc1)N(OC(F)(F)F)c1occc1C(F)(F)F**

| conformer | shape | ΔE (kcal/mol) |
| --- | --- | --- |
| 1 | H24-O1-C2-C3 -180°; O1-C2-C3-C4 162°; O1-C2-N9-O10 -59°; C2-N9-O10-C11 -119°; N9-O10-C11-F12 178° | 0.00 |
| 2 | H24-O1-C2-C3 -179°; O1-C2-C3-C4 -48°; O1-C2-N9-O10 -68°; C2-N9-O10-C11 132°; N9-O10-C11-F12 -61° | 0.88 |
| 3 | H24-O1-C2-C3 66°; O1-C2-C3-C4 2°; O1-C2-N9-O10 -54°; C2-N9-O10-C11 -119°; N9-O10-C11-F12 -64° | 1.07 |
| 4 | H24-O1-C2-C3 175°; O1-C2-C3-C4 -30°; O1-C2-N9-O10 68°; C2-N9-O10-C11 -127°; N9-O10-C11-F12 180° | 2.84 |
| 5 | H24-O1-C2-C3 46°; O1-C2-C3-C4 -160°; O1-C2-N9-O10 -77°; C2-N9-O10-C11 -112°; N9-O10-C11-F12 -58° | 4.83 |